## Weakest bonds (calculated, gas phase, 298.15 K, machine-learned potential, ±0.02 eV)

molecule	weakest bond	bond dissociation enthalpy (eV)
C=CC1CCN([N+](=O)[O-])CC1	N-N	2.105
CC1CCN([N+](=O)[O-])CC1	N-N	2.124
NCCNC(=O)COO	O-O	1.890